Conformers, calculated (isolated molecules, atoms numbered as in the SMILES, hydrogens last, from a machine-learned potential, ±0.004 eV)

C=C[C@@H](N/C=C/C)C(=O)OC:

conformer  shape                                                                                                                      ΔE (eV)
1          C1-C2-C3-N4 -4°; C2-C3-N4-C5 -88°; C3-N4-C5-C6 19°; C2-C3-C8-O9 -126°; C3-C8-O10-C11 180°; hydrogen bond N4-H···O9 2.16 Å  0.000
2          C1-C2-C3-N4 8°; C2-C3-N4-C5 -172°; C3-N4-C5-C6 15°; C2-C3-C8-O9 -96°; C3-C8-O10-C11 -177°                                  0.058
3          C1-C2-C3-N4 -7°; C2-C3-N4-C5 -85°; C3-N4-C5-C6 -148°; C2-C3-C8-O9 -130°; C3-C8-O10-C11 179°                                0.086
4          C1-C2-C3-N4 -1°; C2-C3-N4-C5 -87°; C3-N4-C5-C6 19°; C2-C3-C8-O9 54°; C3-C8-O10-C11 179°                                    0.098
5          C1-C2-C3-N4 14°; C2-C3-N4-C5 78°; C3-N4-C5-C6 -17°; C2-C3-C8-O9 7°; C3-C8-O10-C11 179°                                     0.136

C=C[C@@H](N/C=C\C)C(=O)OC:

conformer  shape                                                                                          ΔE (eV)
1          C1-C2-C3-N4 -5°; C2-C3-N4-C5 -84°; C3-N4-C5-C6 -163°; C2-C3-C8-O9 -127°; C3-C8-O10-C11 180°    0.000
2          C1-C2-C3-N4 120°; C2-C3-N4-C5 -78°; C3-N4-C5-C6 -153°; C2-C3-C8-O9 -133°; C3-C8-O10-C11 178°   0.028
3          C1-C2-C3-N4 130°; C2-C3-N4-C5 -167°; C3-N4-C5-C6 -134°; C2-C3-C8-O9 -85°; C3-C8-O10-C11 -177°  0.034
4          C1-C2-C3-N4 -131°; C2-C3-N4-C5 -170°; C3-N4-C5-C6 -138°; C2-C3-C8-O9 92°; C3-C8-O10-C11 -179°  0.039
5          C1-C2-C3-N4 118°; C2-C3-N4-C5 -67°; C3-N4-C5-C6 -146°; C2-C3-C8-O9 12°; C3-C8-O10-C11 -180°    0.090

C=CC1=C[C@@H](C(C)(C)C)C1:

conformer  shape                              ΔE (eV)
1          C1-C2-C3-C4 178°; C4-C5-C6-C7 47°  0.000
2          C1-C2-C3-C4 -2°; C4-C5-C6-C7 48°   0.121

C#CC[C@@H]1CC[C@@H](c2ccco2)C1=O:

conformer  shape                                 ΔE (eV)
1          C2-C3-C4-C5 56°; C6-C7-C8-C9 127°     0.000
2          C2-C3-C4-C5 -64°; C6-C7-C8-C9 125°    0.007
3          C2-C3-C4-C5 52°; C6-C7-C8-C9 137°     0.053
4          C2-C3-C4-C5 -67°; C6-C7-C8-C9 -130°   0.074
5          C2-C3-C4-C5 -164°; C6-C7-C8-C9 -129°  0.102

C#CC[C@@H]1CC[C@H](c2ccco2)C1=O:

conformer  shape                                ΔE (eV)
1          C2-C3-C4-C5 -66°; C6-C7-C8-C9 -130°  0.000
2          C2-C3-C4-C5 53°; C6-C7-C8-C9 -126°   0.003
3          C2-C3-C4-C5 -64°; C6-C7-C8-C9 126°   0.020
4          C2-C3-C4-C5 -66°; C6-C7-C8-C9 -125°  0.032

CC(=O)NC/C=C/C(=O)CC1CC1:

conformer  shape                                                                                        ΔE (eV)
1          C1-C2-N4-C5 -178°; C2-N4-C5-C6 83°; N4-C5-C6-C7 122°; C6-C7-C8-O9 178°; C7-C8-C10-C11 -174°  0.000
2          C1-C2-N4-C5 175°; C2-N4-C5-C6 -77°; N4-C5-C6-C7 -122°; C6-C7-C8-O9 178°; C7-C8-C10-C11 -78°  0.001
3          C1-C2-N4-C5 175°; C2-N4-C5-C6 -86°; N4-C5-C6-C7 6°; C6-C7-C8-O9 12°; C7-C8-C10-C11 57°       0.008
4          C1-C2-N4-C5 -179°; C2-N4-C5-C6 98°; N4-C5-C6-C7 -3°; C6-C7-C8-O9 -177°; C7-C8-C10-C11 175°   0.011
5          C1-C2-N4-C5 -177°; C2-N4-C5-C6 91°; N4-C5-C6-C7 -6°; C6-C7-C8-O9 -5°; C7-C8-C10-C11 174°     0.013